Conformers, calculated (gas phase, atoms numbered as in the SMILES, hydrogens last, ±0.4 kJ/mol)

**CS(=O)(=O)[C@H]1S[C@H](N)CC[C@H]1C(F)(F)F**

conformer: shape | relative energy (kJ/mol)
- 1: C1-S2-C5-S6 56°; S6-C7-N8-H21 -59°; C10-C11-C12-F13 171°; S2 on C5 axial; N8 on C7 equatorial; C12 on C11 equatorial | 0.0
- 2: C1-S2-C5-S6 162°; S6-C7-N8-H21 -58°; C10-C11-C12-F13 169°; S2 on C5 axial; N8 on C7 equatorial; C12 on C11 equatorial | 6.0
- 3: C1-S2-C5-S6 54°; S6-C7-N8-H21 155°; C10-C11-C12-F13 170°; S2 on C5 axial; N8 on C7 equatorial; C12 on C11 equatorial | 8.8
- 4: C1-S2-C5-S6 156°; S6-C7-N8-H21 -164°; C10-C11-C12-F13 51°; S2 on C5 axial; N8 on C7 equatorial; C12 on C11 equatorial | 16.4
- 5: C1-S2-C5-S6 -43°; S6-C7-N8-H21 59°; C10-C11-C12-F13 -177°; S2 on C5 equatorial; N8 on C7 axial; C12 on C11 axial | 19.0

**CS(=O)(=O)[C@H]1S[C@H](N)CC[C@@H]1C(F)(F)F**

- 1: C1-S2-C5-S6 62°; S6-C7-N8-H21 -59°; C10-C11-C12-F13 -62°; S2 on C5 axial; N8 on C7 equatorial; C12 on C11 axial | 0.0
- 2: C1-S2-C5-S6 60°; S6-C7-N8-H21 156°; C10-C11-C12-F13 58°; S2 on C5 axial; N8 on C7 equatorial; C12 on C11 axial | 9.1
- 3: C1-S2-C5-S6 173°; S6-C7-N8-H21 -59°; C10-C11-C12-F13 174°; S2 on C5 axial; N8 on C7 equatorial; C12 on C11 axial | 14.8
- 4: C1-S2-C5-S6 62°; S6-C7-N8-H21 167°; C10-C11-C12-F13 -64° | 18.9
- 5: C1-S2-C5-S6 170°; S6-C7-N8-H21 -58°; C10-C11-C12-F13 176° | 21.8

**CS(=O)(=O)[C@H]1S[C@H]2CCCCC[C@H]2C[C@@H]1N**

- 1: C1-S2-C5-S6 54°; C14-C15-N16-H36 166°; S2 on C5 axial; C8 on C7 axial; C12 on C13 equatorial; N16 on C15 axial | 0.0
- 2: C1-S2-C5-S6 -67°; C14-C15-N16-H36 -166°; S2 on C5 equatorial; C8 on C7 equatorial; C12 on C13 axial; N16 on C15 equatorial; hydrogen bond N16-H···O3 2.10 Å | 6.6
- 3: C1-S2-C5-S6 57°; C14-C15-N16-H36 61°; S2 on C5 equatorial; C8 on C7 equatorial; C12 on C13 axial; N16 on C15 equatorial; hydrogen bond N16-H···O4 2.15 Å | 6.9
- 4: C1-S2-C5-S6 142°; C14-C15-N16-H36 155°; S2 on C5 equatorial; C8 on C7 equatorial; C12 on C13 axial; N16 on C15 equatorial | 7.3
- 5: C1-S2-C5-S6 56°; C14-C15-N16-H36 179°; S2 on C5 equatorial; C8 on C7 equatorial; C12 on C13 axial; N16 on C15 equatorial; hydrogen bond N16-H···O3 2.14 Å | 10.4

**CS(=O)(=O)[C@H]1S[C@H]2OC[C@H](C(=O)CB(O)O)[C@H]2[C@H]1NO**

- 1: C1-S2-C5-S6 -48°; C9-C10-C11-O12 119°; C10-C11-C13-B14 -132°; C11-C13-B14-O15 -32°; C13-B14-O15-H31 3°; hydrogen bond O15-H···O12 1.98 Å; hydrogen bond N19-H···O8 2.21 Å | 0.0
- 2: C1-S2-C5-S6 46°; C9-C10-C11-O12 -64°; C10-C11-C13-B14 -68°; C11-C13-B14-O15 -166°; C13-B14-O15-H31 1° | 1.0
- 3: C1-S2-C5-S6 -49°; C9-C10-C11-O12 -59°; C10-C11-C13-B14 -74°; C11-C13-B14-O15 24°; C13-B14-O15-H31 179°; hydrogen bond N19-H···O8 2.17 Å | 3.5
- 4: C1-S2-C5-S6 -48°; C9-C10-C11-O12 -54°; C10-C11-C13-B14 73°; C11-C13-B14-O15 173°; C13-B14-O15-H31 180°; hydrogen bond N19-H···O8 2.18 Å | 12.0
- 5: C1-S2-C5-S6 98°; C9-C10-C11-O12 -62°; C10-C11-C13-B14 71°; C11-C13-B14-O15 172°; C13-B14-O15-H31 179°; hydrogen bond N19-H···O4 2.28 Å; hydrogen bond O20-H···O8 1.93 Å | 32.3

**CS(=O)(=O)[C@H]1S[C@H]2OC[C@H](C(=O)CB(O)O)[C@H]2[C@@H]1NO**

- 1: C1-S2-C5-S6 -53°; C9-C10-C11-O12 -57°; C10-C11-C13-B14 86°; C11-C13-B14-O15 35°; C13-B14-O15-H31 6°; hydrogen bond N19-H···O4 2.30 Å; hydrogen bond O20-H···O15 2.03 Å | 0.0
- 2: C1-S2-C5-S6 -51°; C9-C10-C11-O12 -13°; C10-C11-C13-B14 -130°; C11-C13-B14-O15 149°; C13-B14-O15-H31 -3°; hydrogen bond O16-H···O12 2.00 Å; hydrogen bond N19-H···O4 2.30 Å | 12.6
- 3: C1-S2-C5-S6 -55°; C9-C10-C11-O12 -58°; C10-C11-C13-B14 -74°; C11-C13-B14-O15 28°; C13-B14-O15-H31 179° | 17.5
- 4: C1-S2-C5-S6 -71°; C9-C10-C11-O12 -59°; C10-C11-C13-B14 -73°; C11-C13-B14-O15 -147°; C13-B14-O15-H31 3°; hydrogen bond O20-H···O4 1.98 Å | 24.1
- 5: C1-S2-C5-S6 -55°; C9-C10-C11-O12 -50°; C10-C11-C13-B14 -76°; C11-C13-B14-O15 -165°; C13-B14-O15-H31 -179° | 28.0

**CS(=O)(=O)[C@H]1S[C@H]2OC[C@@H](C(=O)CB(O)O)[C@H]2[C@@H]1NO**

- 1: C1-S2-C5-S6 52°; C9-C10-C11-O12 47°; C10-C11-C13-B14 -70°; C11-C13-B14-O15 -21°; C13-B14-O15-H31 0°; hydrogen bond O20-H···O4 1.97 Å | 0.0
- 2: C1-S2-C5-S6 -57°; C9-C10-C11-O12 29°; C10-C11-C13-B14 -142°; C11-C13-B14-O15 157°; C13-B14-O15-H31 178°; hydrogen bond O16-H···O12 1.94 Å | 13.6
- 3: C1-S2-C5-S6 -82°; C9-C10-C11-O12 29°; C10-C11-C13-B14 -145°; C11-C13-B14-O15 160°; C13-B14-O15-H31 179°; hydrogen bond O16-H···O12 1.93 Å | 16.9
- 4: C1-S2-C5-S6 -82°; C9-C10-C11-O12 41°; C10-C11-C13-B14 -87°; C11-C13-B14-O15 -88°; C13-B14-O15-H31 -5°; hydrogen bond O20-H···O3 2.25 Å | 22.1
- 5: C1-S2-C5-S6 -73°; C9-C10-C11-O12 22°; C10-C11-C13-B14 85°; C11-C13-B14-O15 94°; C13-B14-O15-H31 -1°; hydrogen bond O20-H···O12 2.06 Å | 26.0